**Geometry, computed (isolated molecules, Å, at the energy minimum)**

COC(=O)[C@@H]1[C@H](C)CCSCN1[C@@](N)(O)c1ccc(O)cc1, C15H22N2O4S

44
COC(=O)[C@@H]1[C@H](C)CCSCN1[C@@](N)(O)c1ccc(O)cc1 C15H22N2O4S
C 2.3741 0.6946 -3.5127
O 1.8401 0.4180 -2.2115
C 1.5843 -0.8939 -1.9818
O 1.8788 -1.7538 -2.7681
C 1.0205 -1.1056 -0.5904
C 0.4506 -2.5208 -0.3576
C 1.5621 -3.5650 -0.2935
C -0.6383 -2.9713 -1.3267
C -1.8128 -2.0154 -1.4783
S -1.3710 -0.4978 -2.3603
C -0.8487 0.5475 -1.0013
N 0.1178 -0.0663 -0.0913
C 0.6874 0.9143 0.8270
N 1.5729 0.2128 1.7514
O 1.4627 1.9045 0.1856
C -0.4404 1.6277 1.5660
C -0.5170 3.0121 1.6308
C -1.5264 3.6333 2.3636
C -2.4689 2.8674 3.0351
O -3.4811 3.4165 3.7662
C -2.4075 1.4771 2.9745
C -1.3983 0.8711 2.2452
H 3.3314 0.1973 -3.6415
H 1.6809 0.3454 -4.2735
H 2.4880 1.7717 -3.5595
H 1.8978 -1.0385 0.0588
H -0.0020 -2.4487 0.6361
H 1.1539 -4.5307 0.0054
H 2.0433 -3.6810 -1.2619
H 2.3202 -3.2809 0.4377
H -1.0206 -3.9312 -0.9668
H -0.1987 -3.1503 -2.3090
H -2.2452 -1.7391 -0.5151
H -2.5984 -2.4780 -2.0746
H -0.4503 1.4407 -1.4931
H -1.7216 0.8436 -0.4229
H 1.0234 -0.3131 2.4207
H 2.0833 0.9188 2.2661
H 1.8730 1.4871 -0.5820
H 0.2116 3.6079 1.1026
H -1.5786 4.7145 2.4055
H -3.4143 4.3726 3.7214
H -3.1538 0.8945 3.4948
H -1.3642 -0.2095 2.1792

Rotational constants (GHz): 0.466, 0.168, 0.158

CC(C)C[C@@H](CN)CO, C7H17NO

26
CC(C)C[C@@H](CN)CO C7H17NO
C -2.3319 -0.9417 1.2285
C -0.8708 -0.9228 0.7952
C 0.0183 -1.4568 1.9120
C -0.4765 0.4923 0.3725
C 0.9595 0.6699 -0.1214
C 1.3208 -0.2784 -1.2634
N 0.4489 -0.0683 -2.4291
C 1.2280 2.1239 -0.5057
O 0.3735 2.6121 -1.5208
H -2.9844 -0.5784 0.4343
H -2.6515 -1.9482 1.4987
H -2.4773 -0.2988 2.0987
H -0.7700 -1.5903 -0.0677
H -0.0175 -0.7883 2.7749
H -0.3185 -2.4408 2.2384
H 1.0589 -1.5474 1.6025
H -1.1644 0.8448 -0.3994
H -0.6277 1.1611 1.2263
H 1.6457 0.4414 0.7004
H 2.3427 -0.0653 -1.5805
H 1.3047 -1.3137 -0.9076
H 0.7897 -0.5967 -3.2207
H -0.4841 -0.4096 -2.2340
H 2.2787 2.2219 -0.8064
H 1.0750 2.7646 0.3638
H 0.3301 1.9136 -2.1896

Rotational constants (GHz): 2.302, 0.913, 0.868

CC(C)c1ccc(/C=N/[C@@H]2CN[C@@H](C)C2)nc1, C14H21N3

38
CC(C)c1ccc(/C=N/[C@@H]2CN[C@@H](C)C2)nc1 C14H21N3
C 1.8412 -1.6602 4.9748
C 1.8276 -0.1781 4.6060
C 0.8618 0.5954 5.5020
C 1.4972 0.0213 3.1488
C 0.2790 -0.3849 2.5995
C 0.0302 -0.1710 1.2565
C 1.0143 0.4488 0.4844
C 0.8238 0.7114 -0.9522
N -0.2373 0.3739 -1.5648
C -0.3210 0.6935 -2.9779
C -1.5113 1.6637 -3.2233
N -2.3793 1.0674 -4.2391
C -2.2003 -0.3777 -4.0688
C -2.7139 -1.1540 -5.2596
C -0.7043 -0.5531 -3.7892
N 2.1878 0.8453 0.9867
C 2.4053 0.6285 2.2860
H 0.8515 -2.1001 4.8467
H 2.5393 -2.2154 4.3502
H 2.1317 -1.7912 6.0169
H 2.8324 0.2212 4.7647
H -0.1577 0.2287 5.3775
H 1.1347 0.4758 6.5503
H 0.8688 1.6576 5.2625
H -0.4678 -0.8649 3.2187
H -0.8964 -0.4666 0.7872
H 1.6626 1.2134 -1.4437
H 0.6212 1.1256 -3.3327
H -1.1866 2.6570 -3.5255
H -2.0671 1.7553 -2.2898
H -2.0291 1.3161 -5.1589
H -2.7596 -0.6621 -3.1730
H -2.1765 -0.8590 -6.1635
H -2.5648 -2.2235 -5.1177
H -3.7751 -0.9698 -5.4157
H -0.4631 -1.4690 -3.2512
H -0.1642 -0.5584 -4.7391
H 3.3650 0.9596 2.6666

Rotational constants (GHz): 1.454, 0.147, 0.143

CC(C)c1ccc(/C=N\[C@@H]2CN[C@@H](C)C2)nc1, C14H21N3

38
CC(C)c1ccc(/C=N\[C@@H]2CN[C@@H](C)C2)nc1 C14H21N3
C -1.5946 -4.5566 -0.4850
C -2.2444 -3.5643 -1.4474
C -1.8435 -3.8665 -2.8904
C -1.9098 -2.1416 -1.0775
C -0.6018 -1.6645 -1.0577
C -0.3559 -0.3460 -0.7050
C -1.4346 0.4803 -0.3848
C -1.3156 1.9185 -0.0276
N -0.4233 2.5314 0.6426
C 0.6939 1.8279 1.2501
C 1.0231 2.5399 2.5659
N 1.7153 3.7662 2.1818
C 2.5756 3.3879 1.0434
C 4.0079 3.1808 1.5062
C 1.9730 2.0882 0.4409
N -2.7018 0.0477 -0.4388
C -2.9133 -1.2273 -0.7601
H -1.8842 -4.3557 0.5454
H -1.8885 -5.5759 -0.7340
H -0.5071 -4.4989 -0.5473
H -3.3290 -3.6700 -1.3658
H -0.7638 -3.7768 -3.0170
H -2.1283 -4.8828 -3.1616
H -2.3220 -3.1771 -3.5845
H 0.2240 -2.3144 -1.3173
H 0.6513 0.0414 -0.7015
H -2.1563 2.5102 -0.3828
H 0.4964 0.7634 1.3956
H 1.6900 1.9115 3.1611
H 0.1370 2.7623 3.1562
H 1.0045 4.3970 1.8332
H 2.5510 4.1946 0.3114
H 4.0449 2.4189 2.2863
H 4.6391 2.8508 0.6800
H 4.4152 4.1031 1.9146
H 1.7614 2.1871 -0.6230
H 2.6646 1.2533 0.5731
H -3.9503 -1.5441 -0.7787

Rotational constants (GHz): 1.153, 0.185, 0.172

CC(C)c1ccc(/C=N\[C@@H]2CN[C@H](C)C2)nc1, C14H21N3

38
CC(C)c1ccc(/C=N\[C@@H]2CN[C@H](C)C2)nc1 C14H21N3
C -5.0935 0.5608 0.0782
C -4.1617 -0.6276 -0.1523
C -4.7314 -1.5652 -1.2157
C -2.7741 -0.1683 -0.5215
C -2.5218 0.5798 -1.6697
C -1.2230 0.9622 -1.9583
C -0.1928 0.6057 -1.0839
C 1.1867 1.0232 -1.4347
N 2.2302 1.1457 -0.7167
C 2.2137 0.9049 0.7204
C 3.3668 1.7143 1.3295
N 4.5622 0.8900 1.1799
C 4.0910 -0.4601 1.5134
C 5.0061 -1.5263 0.9525
C 2.6311 -0.5520 1.0092
N -0.4173 -0.1179 0.0203
C -1.6739 -0.4843 0.2741
H -4.6992 1.2287 0.8426
H -6.0786 0.2180 0.3934
H -5.2186 1.1362 -0.8402
H -4.0792 -1.1841 0.7847
H -5.7202 -1.9179 -0.9240
H -4.0863 -2.4296 -1.3661
H -4.8298 -1.0479 -2.1711
H -3.3299 0.8568 -2.3343
H -0.9971 1.5334 -2.8485
H 1.3049 1.2728 -2.4891
H 1.2469 1.1433 1.1614
H 3.4911 2.6824 0.8491
H 3.1832 1.8706 2.3954
H 4.8081 0.8958 0.1940
H 4.0891 -0.5267 2.6052
H 5.0226 -1.4718 -0.1380
H 6.0225 -1.3995 1.3215
H 4.6573 -2.5200 1.2320
H 1.9639 -1.0077 1.7387
H 2.5702 -1.1440 0.0955
H -1.8190 -1.0738 1.1730

Rotational constants (GHz): 1.245, 0.182, 0.175

C#Cc1nnnc2c1C[C@@H]([C@@H](C(F)F)[C@@H](O)C#C)O2, C12H9F2N3O2

28
C#Cc1nnnc2c1C[C@@H]([C@@H](C(F)F)[C@@H](O)C#C)O2 C12H9F2N3O2
C 3.9390 -1.6095 2.3237
C 2.7369 -1.5853 2.4124
C 1.3125 -1.5159 2.4748
N 0.6755 -2.4049 3.2933
N -0.6222 -2.4125 3.3813
N -1.4056 -1.5575 2.6931
C -0.7883 -0.6949 1.9223
C 0.5863 -0.6098 1.7517
C 0.8962 0.4614 0.7611
C -0.5161 1.0286 0.4707
C -0.9750 1.0773 -0.9842
C -0.4723 2.3327 -1.6640
F -0.9612 3.4325 -1.0385
F 0.8879 2.3962 -1.5696
C -0.5750 -0.1588 -1.8109
O -0.7031 -1.3577 -1.0749
C -1.3375 -0.1917 -3.0647
C -1.9979 -0.1976 -4.0726
O -1.4726 0.1987 1.1960
H 4.9983 -1.6501 2.2586
H 1.5515 1.2290 1.1674
H 1.3797 0.0471 -0.1209
H -0.6142 2.0266 0.8932
H -2.0647 1.1500 -0.9692
H -0.7398 2.3903 -2.7172
H 0.4856 -0.0944 -2.0569
H -1.6347 -1.5071 -0.8884
H -2.5692 -0.2226 -4.9678

Rotational constants (GHz): 0.628, 0.241, 0.225